Computed conformers (gas phase, atoms numbered as in the SMILES, hydrogens last, from a machine-learned potential, ±0.4 kJ/mol):

CS(=O)(=O)C/N=C\CF:

| conformer | shape | energy above the lowest (kJ/mol) |
| --- | --- | --- |
| 1 | C1-S2-C5-N6 58°; S2-C5-N6-C7 86°; N6-C7-C8-F9 150° | 0.00 |
| 2 | C1-S2-C5-N6 -58°; S2-C5-N6-C7 -96°; N6-C7-C8-F9 -59° | 7.26 |
| 3 | C1-S2-C5-N6 60°; S2-C5-N6-C7 85°; N6-C7-C8-F9 24° | 7.72 |
| 4 | C1-S2-C5-N6 -180°; S2-C5-N6-C7 82°; N6-C7-C8-F9 140° | 14.78 |

17
CS(=O)(=O)C/N=C\CF conformer 1, 0.00 kJ/mol
C -0.3468 1.3552 2.0328
S -1.0049 1.0204 0.4333
O -1.7375 2.1641 -0.0204
O -1.6301 -0.2722 0.4626
C 0.4500 0.8820 -0.6004
N 1.3352 -0.1531 -0.1233
C 1.1404 -1.3551 -0.4956
C 0.0876 -1.9147 -1.4061
F 0.6258 -3.0192 -2.0446
H 0.1518 2.3198 2.0123
H -1.2001 1.3799 2.7062
H 0.3386 0.5570 2.3019
H 0.9517 1.8465 -0.5645
H 0.0313 0.7325 -1.5997
H 1.8247 -2.1041 -0.1032
H -0.7768 -2.2301 -0.8242
H -0.2408 -1.2089 -2.1670

17
CS(=O)(=O)C/N=C\CF conformer 2, 7.26 kJ/mol
C -0.8708 0.5349 -2.3125
S 0.3542 0.9797 -1.1268
O -0.2639 1.8085 -0.1306
O 1.5272 1.4323 -1.8127
C 0.7731 -0.5758 -0.3450
N -0.4173 -1.1656 0.2276
C -0.6592 -0.9781 1.4622
C 0.1953 -0.2273 2.4577
F 1.4574 -0.8036 2.5348
H -0.4181 -0.1080 -3.0617
H -1.2054 1.4677 -2.7598
H -1.6854 0.0348 -1.7969
H 1.1695 -1.2212 -1.1259
H 1.5718 -0.3157 0.3507
H -1.5876 -1.3998 1.8370
H 0.3087 0.8123 2.1533
H -0.2496 -0.2751 3.4485

17
CS(=O)(=O)C/N=C\CF conformer 3, 7.72 kJ/mol
C 1.2819 -0.9996 1.8584
S 0.3374 0.4132 1.3864
O -1.0456 0.0298 1.3445
O 0.7536 1.5325 2.1772
C 0.8652 0.7298 -0.2947
N 0.5744 -0.4223 -1.1212
C -0.5713 -0.5712 -1.6501
C -1.8055 0.2884 -1.6509
F -1.5561 1.6273 -1.4378
H 2.3346 -0.7326 1.8666
H 0.9460 -1.2624 2.8585
H 1.0805 -1.8036 1.1567
H 0.3565 1.6553 -0.5547
H 1.9401 0.8916 -0.2553
H -0.7199 -1.5055 -2.1913
H -2.4792 -0.0675 -0.8701
H -2.2928 0.1968 -2.6220

17
CS(=O)(=O)C/N=C\CF conformer 4, 14.78 kJ/mol
C 2.2097 -0.2676 -1.3503
S 0.9617 -0.9377 -0.2961
O 1.1623 -0.4111 1.0253
O 0.9069 -2.3500 -0.5062
C -0.5357 -0.1761 -0.9343
N -1.6717 -0.6212 -0.1627
C -1.9339 -0.0569 0.9480
C -1.2361 1.0715 1.6488
F -2.2145 1.8861 2.1997
H 2.2347 0.8132 -1.2458
H 3.1438 -0.7022 -1.0015
H 2.0155 -0.5714 -2.3751
H -0.6465 -0.5123 -1.9632
H -0.3593 0.9026 -0.9089
H -2.8063 -0.4289 1.4806
H -0.6123 0.6848 2.4519
H -0.6184 1.6773 0.9898

OCCOc1csc(F)n1:

| conformer | shape | energy above the lowest (kJ/mol) |
| --- | --- | --- |
| 1 | H11-O1-C2-C3 59°; O1-C2-C3-O4 -64°; C2-C3-O4-C5 177°; C3-O4-C5-C6 0° | 0.00 |
| 2 | H11-O1-C2-C3 -56°; O1-C2-C3-O4 63°; C2-C3-O4-C5 -179°; C3-O4-C5-C6 180° | 0.50 |
| 3 | H11-O1-C2-C3 44°; O1-C2-C3-O4 -90°; C2-C3-O4-C5 89°; C3-O4-C5-C6 149°; hydrogen bond O1-H···N10 1.96 Å | 2.23 |
| 4 | H11-O1-C2-C3 55°; O1-C2-C3-O4 -60°; C2-C3-O4-C5 -84°; C3-O4-C5-C6 180° | 2.31 |
| 5 | H11-O1-C2-C3 -74°; O1-C2-C3-O4 -179°; C2-C3-O4-C5 -83°; C3-O4-C5-C6 -176° | 8.31 |

16
OCCOc1csc(F)n1 conformer 1, 0.00 kJ/mol
O 2.9585 0.7124 0.2185
C 2.1821 0.1302 1.2429
C 0.9259 -0.4991 0.6982
O 0.1550 0.5654 0.1496
C -0.9936 0.2035 -0.4417
C -1.5139 -1.0501 -0.5776
S -3.0230 -0.9484 -1.4146
C -2.7918 0.7507 -1.4889
F -3.7020 1.5007 -2.0737
N -1.7290 1.2380 -0.9665
H 2.4121 1.3755 -0.2106
H 1.9139 0.8674 2.0041
H 2.7975 -0.6371 1.7083
H 0.3596 -0.9971 1.4901
H 1.1696 -1.2175 -0.0879
H -1.1209 -1.9945 -0.2501

16
OCCOc1csc(F)n1 conformer 2, 0.50 kJ/mol
O 2.1888 2.1275 -0.2883
C 1.5826 1.7197 0.9212
C 0.2707 1.0196 0.6855
O 0.5908 -0.1633 -0.0596
C -0.4378 -0.9556 -0.4046
C -0.2798 -2.1069 -1.1165
S -1.8204 -2.8429 -1.3485
C -2.5102 -1.5434 -0.4751
F -3.8118 -1.5062 -0.2768
N -1.7200 -0.6302 -0.0351
H 2.2845 1.3432 -0.8337
H 1.4048 2.6218 1.5034
H 2.2468 1.0657 1.4928
H -0.4076 1.6440 0.1056
H -0.2081 0.7472 1.6262
H 0.6269 -2.5401 -1.4964

16
OCCOc1csc(F)n1 conformer 3, 2.23 kJ/mol
O 0.9426 -2.1671 -0.2924
C 1.8424 -1.1857 0.1649
C 1.2244 -0.1232 1.0550
O 0.7248 1.0207 0.3345
C -0.5394 0.9867 -0.1058
C -1.3171 2.0979 -0.2247
S -2.8333 1.6680 -0.9229
C -2.2924 0.0472 -0.9651
F -3.0758 -0.8978 -1.4372
N -1.1063 -0.1953 -0.5314
H 0.1385 -1.7131 -0.5750
H 2.3519 -0.6825 -0.6638
H 2.5976 -1.7127 0.7482
H 1.9895 0.2993 1.7024
H 0.4302 -0.5521 1.6675
H -1.0775 3.1096 0.0457

16
OCCOc1csc(F)n1 conformer 4, 2.31 kJ/mol
O 2.7520 0.1442 0.7006
C 1.6481 -0.6809 1.0198
C 0.9718 -1.2099 -0.2220
O 0.4876 -0.1253 -1.0302
C -0.7115 0.3936 -0.7116
C -1.2709 1.4268 -1.4024
S -2.8078 1.8004 -0.7179
C -2.5432 0.5478 0.4166
F -3.4517 0.2937 1.3355
N -1.4424 -0.1103 0.3376
H 2.4314 0.8360 0.1171
H 0.9219 -0.1515 1.6407
H 2.0398 -1.5194 1.5937
H 0.1564 -1.8842 0.0307
H 1.6959 -1.7144 -0.8562
H -0.8775 1.9535 -2.2521

COc1ccc(C=C=C[Si](C)(C)C)cc1:

| conformer | shape | energy above the lowest (kJ/mol) |
| --- | --- | --- |
| 1 | C1-O2-C3-C4 1°; C5-C6-C7-C8 -180°; C8-C9-Si10-C11 -2° | 0.00 |
| 2 | C1-O2-C3-C4 0°; C5-C6-C7-C8 -3°; C8-C9-Si10-C11 120° | 0.67 |
| 3 | C1-O2-C3-C4 180°; C5-C6-C7-C8 -174°; C8-C9-Si10-C11 165° | 3.02 |